Calculated positions (pm), relaxed molecules. Atoms in no particular order

atom x y z
O1 -76.7 97.4 96.2
H2 88.2 40.4 208.0
C3 0.3 -6.0 163.6
H4 -125.8 -216.7 122.6
H5 214.2 19.6 -193.7
C6 10.4 -37.1 -221.5
H7 99.1 111.7 -97.7
H8 180.8 -180.3 -55.5
C9 -101.2 206.3 169.8
C10 122.3 11.9 -135.0
H11 233.9 -42.7 42.0
F12 -164.3 177.6 284.5
H13 -181.8 -9.6 -303.2
F14 -177.0 288.3 99.7
C15 152.0 -82.2 -18.1
C16 -103.2 29.6 -240.2
N17 38.1 -104.1 69.9
H18 24.2 -134.0 -268.3
C19 -41.0 -214.7 52.6
O20 -20.2 -302.2 -28.0
H21 -120.4 125.1 -192.3
F22 10.9 271.4 203.7
H23 -62.7 -49.9 240.7

Bonds of each atom but hydrogen, with their lengths:
O1: C3 145.5, C9 133.7
C3: O1 145.5, H2 108.9, N17 140.8, H23 108.8
C6: C10 149.7, C16 133.1, H18 108.5
C9: O1 133.7, F12 134.0, F14 131.8, F22 134.0
C10: H5 109.3, C6 149.7, H7 109.0, C15 153.0
F12: C9 134.0
F14: C9 131.8
C15: H8 108.9, C10 153.0, H11 109.0, N17 145.6
C16: C6 133.1, H13 108.1, H21 108.2
N17: C3 140.8, C15 145.6, C19 137.1
C19: H4 110.0, N17 137.1, O20 120.8
O20: C19 120.8
F22: C9 134.0

Double bonds: C6=C16, C19=O20

SMILES: C=CCCN(C=O)COC(F)(F)F

Atoms in the order of the SMILES: C16, C6, C10, C15, N17, C19, O20, C3, O1, C9, F12, F22, F14

atom x y z
C1 253.3 -7.6 -109.0
C2 -260.6 -58.4 -151.0
H3 147.9 176.3 -64.3
C4 1.3 23.5 -85.9
H5 247.7 107.9 138.7
C6 138.6 69.8 -43.7
H7 -173.8 -252.9 -178.4
H8 -314.2 146.7 -116.6
O9 277.6 -121.6 -24.3
H10 3.9 68.6 413.3
H11 172.6 126.1 368.6
C12 168.3 40.8 104.6
H13 -462.6 -40.4 -151.7
H14 344.5 51.9 -113.3
O15 235.1 -179.2 187.8
H16 229.4 -45.0 -208.0
C17 53.3 51.3 199.7
C18 73.0 99.2 335.9
H19 -86.5 216.9 -57.3
H20 -30.8 -14.0 179.7
H21 53.1 -182.8 -120.5
N22 -388.9 -97.6 -189.4
O23 16.8 184.9 235.4
H24 -408.1 -195.4 -176.0
C25 -104.8 113.9 -85.0
C26 228.6 -98.5 99.8
C27 -233.7 74.4 -117.3
C28 -154.9 -149.6 -152.0
C29 -26.2 -109.1 -119.8

Bonds of each atom but hydrogen, with their lengths:
C1: C6 153.0, O9 144.1, H14 109.0, H16 108.5
C2: N22 139.5, C27 139.6, C28 139.6
C4: C6 150.9, C25 139.4, C29 139.6
C6: C1 153.0, H3 108.9, C4 150.9, C12 154.0
O9: C1 144.1, C26 135.4
C12: H5 109.4, C6 154.0, C17 149.6, C26 151.9
O15: C26 119.6
C17: C12 149.6, C18 145.7, H20 108.3, O23 143.0
C18: H10 108.2, H11 108.2, C17 145.7, O23 143.5
N22: C2 139.5, H13 100.6, H24 100.6
O23: C17 143.0, C18 143.5
C25: C4 139.4, H19 108.2, C27 138.6
C26: O9 135.4, C12 151.9, O15 119.6
C27: C2 139.6, H8 108.2, C25 138.6
C28: C2 139.6, H7 108.3, C29 138.7
C29: C4 139.6, H21 108.3, C28 138.7

Double bond: O15=C26
Aromatic bonds: C2:C27, C2:C28, C4:C25, C4:C29, C25:C27, C28:C29

SMILES: Nc1ccc([C@@H]2COC(=O)[C@@H]2[C@H]2CO2)cc1

Atoms in the order of the SMILES: N22, C2, C27, C25, C4, C6, C1, O9, C26, O15, C12, C17, C18, O23, C29, C28

atom x y z
H1 177.9 -65.0 7.6
H2 -122.3 -91.1 59.1
C3 86.7 -96.6 56.6
H4 64.6 145.6 -257.9
C5 -50.0 32.3 -106.3
H6 -116.0 -5.3 -183.3
H7 167.9 -135.2 251.1
N8 -118.0 -259.5 287.3
C9 -31.7 -57.1 10.2
C10 107.1 -186.0 176.0
H11 -50.9 214.8 20.8
C12 -64.5 181.5 -80.9
H13 149.5 129.7 -97.3
C14 56.7 126.0 -152.2
C15 -161.8 255.3 -157.0
N16 -239.8 313.5 -219.6
H17 162.4 -275.5 146.9
C18 -17.9 -227.8 239.1

Bonds of each atom but hydrogen, with their lengths:
C3: H1 108.2, C9 133.2, C10 150.5
C5: H6 108.2, C9 148.0, C12 152.0, C14 149.2
N8: C18 115.5
C9: H2 108.4, C3 133.2, C5 148.0
C10: C3 150.5, H7 109.2, H17 109.2, C18 146.1
C12: C5 152.0, H11 107.9, C14 151.2, C15 143.9
C14: H4 107.8, C5 149.2, C12 151.2, H13 107.9
C15: C12 143.9, N16 115.7
N16: C15 115.7
C18: N8 115.5, C10 146.1

Double bond: C3=C9
Triple bonds: N8#C18, C15#N16

C3=C9 E: C10 and C5 on opposite sides

SMILES: N#CC/C=C/[C@@H]1C[C@H]1C#N

Atoms in the order of the SMILES: N8, C18, C10, C3, C9, C5, C14, C12, C15, N16

atom x y z
H1 133.7 33.4 -25.6
H2 83.5 50.8 143.6
C3 73.3 -228.2 -62.4
H4 3.2 230.8 -62.1
H5 -63.7 232.1 102.4
C6 -209.8 231.5 -52.1
F7 -217.4 205.5 -187.9
C8 -76.1 189.9 1.7
H9 -224.7 338.5 -37.7
H10 17.2 -320.0 -70.3
H11 271.1 -163.7 15.7
C12 182.6 -220.5 40.6
H13 -13.6 -182.6 135.6
H14 200.1 -306.9 102.6
H15 -289.4 175.9 -2.9
H16 87.9 -175.5 -155.5
C17 54.4 -144.6 60.7
C18 57.4 4.0 47.7
O19 -69.7 49.6 5.8

Bonds of each atom but hydrogen, with their lengths:
C3: H10 107.9, C12 150.4, H16 108.0, C17 150.0
C6: F7 138.5, C8 150.0, H9 109.0, H15 108.8
F7: C6 138.5
C8: H4 109.7, H5 109.9, C6 150.0, O19 140.5
C12: C3 150.4, H11 108.1, H14 107.8, C17 150.3
C17: C3 150.0, C12 150.3, H13 108.1, C18 149.2
C18: H1 109.8, H2 109.9, C17 149.2, O19 141.4
O19: C8 140.5, C18 141.4

SMILES: FCCOCC1CC1

Atoms in the order of the SMILES: F7, C6, C8, O19, C18, C17, C3, C12

atom x y z
H1 -160.2 115.2 -381.5
H2 -238.1 150.0 -224.5
C3 -44.6 43.1 -61.7
H4 -224.0 -16.0 -279.9
C5 -41.4 66.8 -211.3
H6 -42.1 -119.1 426.4
O7 63.5 74.9 -272.0
H8 -59.0 139.5 -12.4
C9 -174.2 81.0 -279.6
C10 74.1 -34.6 138.5
H11 43.2 33.6 450.8
N12 110.9 -256.3 -119.6
C13 61.0 -47.6 257.6
C14 85.4 -18.3 -6.6
H15 133.7 -117.7 441.9
C16 102.5 -152.8 -68.5
C17 48.3 -63.6 402.0
O18 196.5 63.4 -34.1
H19 -129.7 -19.9 -35.5
H20 194.2 78.6 -129.9

Bonds of each atom but hydrogen, with their lengths:
C3: C5 151.5, H8 109.2, C14 154.0, H19 109.1
C5: C3 151.5, O7 121.5, C9 150.0
O7: C5 121.5
C9: H1 108.4, H2 109.0, H4 109.0, C5 150.0
C10: C13 120.5, C14 146.4
N12: C16 115.7
C13: C10 120.5, C17 145.8
C14: C3 154.0, C10 146.4, C16 149.0, O18 140.6
C16: N12 115.7, C14 149.0
C17: H6 108.8, H11 108.9, C13 145.8, H15 108.7
O18: C14 140.6, H20 97.0

Double bond: C5=O7
Triple bonds: C10#C13, N12#C16

SMILES: CC#C[C@@](O)(C#N)CC(C)=O

Atoms in the order of the SMILES: C17, C13, C10, C14, O18, C16, N12, C3, C5, C9, O7

atom x y z
C1 34.4 -33.5 185.1
H2 -144.5 60.2 352.8
N3 -48.6 85.6 168.6
H4 4.0 -248.5 -153.1
C5 -69.6 -168.1 -155.3
H6 233.1 -65.4 188.9
H7 -235.3 -93.5 -353.1
H8 -23.7 -100.7 249.0
C9 -90.2 137.3 298.1
H10 50.7 152.1 -3.8
H11 106.7 46.9 -365.4
H12 170.6 -98.0 -284.9
C13 48.9 -106.9 50.9
N14 166.3 -8.4 239.6
H15 -5.1 170.7 358.8
C16 -41.8 -76.0 -271.1
H17 -156.8 222.1 283.1
C18 19.9 190.3 93.4
H19 108.7 227.2 145.7
C20 96.2 -18.4 -279.0
H21 -117.9 15.4 -445.5
O22 150.5 -168.7 22.5
H23 -132.0 -36.4 3.0
H24 -49.4 272.6 77.4
C25 -136.7 -49.8 -361.3
H26 119.9 38.7 -189.1
H27 171.5 -33.4 337.2
N28 -60.8 -101.2 -26.9
H29 -168.8 -211.9 -165.4

Bonds of each atom but hydrogen, with their lengths:
C1: N3 146.1, H8 109.4, C13 153.6, N14 144.9
N3: C1 146.1, C9 145.5, C18 146.0
C5: H4 109.0, C16 150.5, N28 145.1, H29 108.9
C9: H2 109.0, N3 145.5, H15 109.7, H17 108.9
C13: C1 153.6, O22 122.3, N28 134.6
N14: C1 144.9, H6 101.4, H27 100.9
C16: C5 150.5, C20 149.7, C25 133.5
C18: N3 146.0, H10 108.9, H19 109.5, H24 108.8
C20: H11 108.8, H12 109.1, C16 149.7, H26 109.1
O22: C13 122.3
C25: H7 108.2, C16 133.5, H21 108.1
N28: C5 145.1, C13 134.6, H23 100.8

Double bonds: C13=O22, C16=C25

C1 [C@@H]: H8, N14, N3 clockwise seen from C13

SMILES: C=C(C)CNC(=O)[C@@H](N)N(C)C

Atoms in the order of the SMILES: C25, C16, C20, C5, N28, C13, O22, C1, N14, N3, C18, C9

atom x y z
H1 224.2 340.7 109.2
H2 191.1 -295.9 -120.1
H3 41.0 -394.9 202.7
H4 -87.2 -299.8 9.7
C5 -123.3 77.3 -59.8
O6 -4.0 578.7 310.4
H7 -125.5 -106.9 -158.5
C8 26.9 -288.4 -254.9
O9 199.2 527.6 255.3
H10 -115.5 -381.5 -377.8
C11 -65.0 -35.9 -103.4
C12 15.5 -331.2 -6.6
H13 75.3 -237.4 -337.4
C14 -154.7 272.7 84.9
H15 142.1 154.2 -29.8
H16 197.3 -378.3 107.5
C17 -66.3 187.7 16.6
H18 -261.0 254.6 77.5
C19 28.1 399.2 169.8
C20 71.1 214.1 25.2
O21 36.3 -472.1 4.2
C22 86.8 -263.2 -120.0
H23 -229.1 86.5 -81.6
C24 -78.2 -367.1 -277.5
N25 78.2 510.2 251.2
S26 101.4 -84.2 -85.0
C27 118.8 319.5 101.9
H28 -176.2 443.1 215.4
C29 89.3 -386.4 106.3
H30 -127.5 -421.1 -197.8
C31 -108.8 378.0 162.0

Bonds of each atom but hydrogen, with their lengths:
C5: C11 134.6, C17 145.9, H23 108.4
O6: N25 122.3
C8: H13 108.4, C22 149.7, C24 133.2
O9: N25 122.3
C11: C5 134.6, H7 108.3, S26 174.2
C12: H4 108.6, O21 142.8, C22 150.2, C29 145.7
C14: C17 140.4, H18 108.1, C31 138.3
C17: C5 145.9, C14 140.4, C20 140.2
C19: N25 146.5, C27 138.5, C31 138.8
C20: H15 108.0, C17 140.2, C27 138.8
O21: C12 142.8, C29 143.4
C22: H2 109.3, C8 149.7, C12 150.2, S26 183.0
C24: C8 133.2, H10 108.0, H30 108.2
N25: O6 122.3, O9 122.3, C19 146.5
S26: C11 174.2, C22 183.0
C27: H1 107.8, C19 138.5, C20 138.8
C29: H3 108.2, C12 145.7, H16 108.3, O21 143.4
C31: C14 138.3, C19 138.8, H28 107.9

Double bonds: C5=C11, O6=N25, C8=C24
Aromatic bonds: C14:C17, C14:C31, C17:C20, C19:C27, C19:C31, C20:C27

C22 [C@@H]: H2, S26, C12 clockwise seen from C8
C11=C5 Z: S26 and C17 on the same side

SMILES: C=C[C@@H](S/C=C\c1ccc([N+](=O)[O-])cc1)[C@@H]1CO1

Atoms in the order of the SMILES: C24, C8, C22, S26, C11, C5, C17, C14, C31, C19, N25, O6, O9, C27, C20, C12, C29, O21

atom x y z
C1 111.9 -174.2 30.2
C2 317.9 194.7 -30.1
H3 113.9 36.1 -20.9
C4 -232.8 -80.8 113.4
H5 -417.1 20.7 162.6
O6 293.0 -31.3 53.2
H7 180.0 -254.3 55.5
F8 -430.0 177.9 -41.4
C9 -335.2 10.4 93.0
H10 -51.5 -281.7 97.5
C11 -229.9 79.2 -113.9
H12 434.6 95.8 116.3
C13 -126.4 -92.2 23.2
C14 -19.5 -188.9 51.5
H15 375.1 285.7 -21.0
C16 177.8 -51.7 -20.4
H17 -232.2 140.9 -202.6
C18 352.0 91.9 47.0
C19 -331.3 89.4 -20.6
H20 -50.2 -23.8 -166.2
H21 -234.4 -143.6 201.4
H22 238.4 191.7 -102.8
Br23 223.4 -79.4 -213.3
C24 -127.7 -12.3 -91.7

Bonds of each atom but hydrogen, with their lengths:
C1: H7 108.1, C14 133.9, C16 148.0
C2: H15 107.9, C18 132.9, H22 107.8
C4: C9 138.6, C13 140.0, H21 108.1
O6: C16 138.2, C18 136.7
F8: C19 134.2
C9: C4 138.6, H5 108.0, C19 138.4
C11: H17 108.1, C19 138.2, C24 139.0
C13: C4 140.0, C14 146.9, C24 140.0
C14: C1 133.9, H10 108.4, C13 146.9
C16: C1 148.0, H3 108.6, O6 138.2, Br23 200.1
C18: C2 132.9, O6 136.7, H12 107.9
C19: F8 134.2, C9 138.4, C11 138.2
Br23: C16 200.1
C24: C11 139.0, C13 140.0, H20 108.1

Double bonds: C1=C14, C2=C18
Aromatic bonds: C4:C9, C4:C13, C9:C19, C11:C19, C11:C24, C13:C24

C16 [C@@H]: H3, Br23, C1 clockwise seen from O6
C1=C14 Z: C16 and C13 on the same side

SMILES: C=CO[C@@H](Br)/C=C\c1ccc(F)cc1

Atoms in the order of the SMILES: C2, C18, O6, C16, Br23, C1, C14, C13, C24, C11, C19, F8, C9, C4